## Proton affinities, computed (gas phase, 298.15 K, ±0.5 kcal/mol)

### CC(CCS)N(C)C

ion formed: atom, proton affinity (kcal/mol)
CC(CCS)[NH+](C)C: N, 234.9

### COC(=O)CNCSC

COC(=O)C[NH2+]CSC: N, 221.8
COC(=[OH+])CNCSC: O, 207.6
COC(=O)CNC[SH+]C: S, 203.2

### O=CCOC(=O)O

O=CCOC(O)=[OH+]: O, 192.1
O=CC[OH+]C(=O)O: O, 174.5

### CS(=O)(=O)CSCC=O

CS(=O)(=[OH+])CSCC=O: O, 202.9
CS(=O)(=O)CSCC=[OH+]: O, 202.1
CS(=O)(=O)C[SH+]CC=O: S, 191.7